Reaction energies, computed (isolated molecules, 298.15 K, ±0.5 kcal/mol)

{"reaction": "BrCOCBr + chlorine (ClCl) = ClC(Br)OCBr + hydrogen chloride (Cl)", "delta_h_kcal_per_mol": -24.9, "gibbs_energy_of_reaction_kcal_per_mol": -24.7}
{"reaction": "BrCOCC1CC1 + hydrogen ([H][H]) = CCCCOCBr", "delta_h_kcal_per_mol": -36.1, "gibbs_energy_of_reaction_kcal_per_mol": -28.8}
{"reaction": "C#CCCOCC + methane (C) = propyne (C#CC) + diethyl ether (CCOCC)", "delta_h_kcal_per_mol": 1.8, "gibbs_energy_of_reaction_kcal_per_mol": 1.2}
{"reaction": "C#CCCOCC(=O)O + hydrogen ([H][H]) = C=CCCOCC(=O)O", "delta_h_kcal_per_mol": -39.7, "gibbs_energy_of_reaction_kcal_per_mol": -30.8}